Calculated torsional energies (isolated molecules, the rest relaxed at each angle, atoms numbered as in the SMILES, hydrogens last, from a machine-learned potential, ±0.1 kcal/mol)

C=NC(=O)CBr:

| N2-C3-C5-Br6 angle (degrees) | torsional energy (kcal/mol) |
| --- | --- |
| -165 | 1.4 |
| -150 | 1.8 |
| -135 | 2.0 |
| -120 | 1.8 |
| -105 | 1.1 |
| -90 | 0.3 |
| -75 | 0.0 |
| -60 | 0.1 |
| -45 | 0.6 |
| -30 | 1.2 |
| -15 | 1.8 |
| 0 | 2.3 |
| 15 | 1.8 |
| 30 | 1.2 |
| 45 | 0.6 |
| 60 | 0.1 |
| 75 | 0.0 |
| 90 | 0.3 |
| 105 | 1.1 |
| 120 | 1.8 |
| 135 | 2.0 |
| 150 | 1.8 |
| 165 | 1.4 |
| 180 | 1.4 |

C[Si](C)(C)CCBr:

| Si2-C5-C6-Br7 angle (degrees) | torsional energy (kcal/mol) |
| --- | --- |
| -165 | 0.4 |
| -150 | 1.5 |
| -135 | 2.8 |
| -120 | 3.6 |
| -105 | 3.1 |
| -90 | 2.0 |
| -75 | 1.1 |
| -60 | 0.8 |
| -45 | 1.6 |
| -30 | 3.0 |
| -15 | 4.3 |
| 0 | 4.8 |
| 15 | 4.3 |
| 30 | 3.0 |
| 45 | 1.6 |
| 60 | 0.8 |
| 75 | 1.1 |
| 90 | 2.0 |
| 105 | 3.1 |
| 120 | 3.6 |
| 135 | 2.8 |
| 150 | 1.5 |
| 165 | 0.4 |
| 180 | 0.0 |

C[C@@H](C#N)[Si](C)(C)C:

| C1-C2-Si5-C6 angle (degrees) | torsional energy (kcal/mol) |
| --- | --- |
| -165 | 0.3 |
| -150 | 1.2 |
| -135 | 2.1 |
| -120 | 2.5 |
| -105 | 2.0 |
| -90 | 1.1 |
| -75 | 0.3 |
| -60 | 0.0 |
| -45 | 0.3 |
| -30 | 1.1 |
| -15 | 2.1 |
| 0 | 2.5 |
| 15 | 2.0 |
| 30 | 1.1 |
| 45 | 0.3 |
| 60 | 0.0 |
| 75 | 0.3 |
| 90 | 1.2 |
| 105 | 2.1 |
| 120 | 2.5 |
| 135 | 2.0 |
| 150 | 1.0 |
| 165 | 0.2 |
| 180 | 0.0 |

CCC[C@@H]1CO1:

| C2-C3-C4-C5 angle (degrees) | torsional energy (kcal/mol) |
| --- | --- |
| -165 | 2.6 |
| -150 | 2.6 |
| -135 | 1.8 |
| -120 | 0.7 |
| -105 | 0.1 |
| -90 | 0.2 |
| -75 | 1.3 |
| -60 | 3.3 |
| -45 | 4.8 |
| -30 | 4.5 |
| -15 | 3.2 |
| 0 | 1.9 |
| 15 | 1.5 |
| 30 | 1.5 |
| 45 | 1.5 |
| 60 | 1.8 |
| 75 | 2.3 |
| 90 | 2.4 |
| 105 | 1.6 |
| 120 | 0.6 |
| 135 | 0.0 |
| 150 | 0.1 |
| 165 | 0.8 |
| 180 | 1.8 |